**Computed tautomers (gas phase, 298.15 K, from a machine-learned potential, ±1.5 kJ/mol)**

tautomer A	tautomer B	ΔH (A to B) (kJ/mol)	ΔG (A to B) (kJ/mol)	B at equilibrium (%)
C=C(C)OC(=C)O	C=C(C)OC(C)=O	-104.2	-106.7	>99
CC#CCC(C)=N	CC#CC=C(C)N	-20.1	-18.8	>99
C=C(N)CC#CC	CC#CC=C(C)N	-31.7	-32.1	>99
CC(=CC(=N)O)C(F)F	CC(=CC(N)=O)C(F)F	-50.2	-51.1	>99
CC(C=N)[Si](C)(C)C	CC(=CN)[Si](C)(C)C	-3.2	-4.1	84
CC(C=O)C=C(O)O	CC(=CO)CC(=O)O	-65.7	-66.6	>99
CC(C=O)CC(=O)O	CC(=CO)CC(=O)O	26.4	28.9	<1
CC(C=C(O)O)=CO	CC(=CO)CC(=O)O	-88.1	-87.9	>99
CC(C=O)N(C)C	CC(=CO)N(C)C	13.6	14.6	<1